Reaction thermochemistry (computed, isolated molecules, 298.15 K, machine-learned potential, ±0.03 eV)

reaction: heat of reaction (eV)
CC(C)c1cccc(S)n1 + O[N+](=O)[O-] (nitric acid) ⇌ CC(C)c1ccc([N+](=O)[O-])c(S)n1 + O (water): -1.097